## Isomers, calculated (gas phase, 298.15 K)

### C11H15FN3OPS2 (±0.3 kcal/mol)

| isomer | ΔH relative to the lowest isomer listed (kcal/mol) |
| --- | --- |
| CP(C)[C@H]1C[C@@](C#N)(Sc2ncns2)C[C@H](F)CO1 | 2.5 |
| CP(C)[C@H]1C[C@@](C#N)(Sc2ncns2)C[C@@H](F)CO1 | 0.0 |
| CP(C)[C@H]1C[C@](C#N)(Sc2ncns2)C[C@@H](F)CO1 | 1.6 |
| CP(C)[C@H]1C[C@](C#N)(Sc2ncns2)C[C@H](F)CO1 | 1.7 |

### C8H12O4S (±0.2 kcal/mol)

| isomer | ΔH relative to the lowest isomer listed (kcal/mol) |
| --- | --- |
| CS(=O)(=O)[C@H]1C[C@@H]1/C=C\CC(=O)O | 0.0 |
| CS(=O)(=O)[C@H]1C[C@H]1/C=C\CC(=O)O | 1.3 |
| CS(=O)(=O)[C@H]1C[C@@H]1/C=C/CC(=O)O | 0.8 |
| CS(=O)(=O)[C@H]1C[C@H]1/C=C/CC(=O)O | 1.2 |

### C8H10FN3O3S (±0.7 kcal/mol)

| isomer | ΔH relative to the lowest isomer listed (kcal/mol) |
| --- | --- |
| CO[C@]1(F)c2cncnc2C[C@H]1S(N)(=O)=O | 0.0 |
| C[C@H](NO)S(=O)(=O)c1nccnc1/C=C/F | 62.1 |

### C6H11NO2 (±0.19 kcal/mol)

| isomer | ΔH relative to the lowest isomer listed (kcal/mol) |
| --- | --- |
| CCN(C)/C=C\C(=O)O | 5.6 |
| CCN(C)/C=C/C(=O)O | 0.0 |